Calculated forces (±0.014 nN), one bond to hydrogen stretched or pressed. Atoms in the order of the SMILES, hydrogens last

molecule	bond	relaxed length (pm)	length (pm)	force on H, away from its neighbour (nN)	energy above the relaxed shape (zJ)
C=C/C=C(\N)C(=O)CN	C2–H12	108.3	119.3	-4.394	26
N#C[C@@H](CS)c1ccc(N)cc1	N10–H19	100.6	88.5	13.026	68
CC(=O)CC=C=CCCc1ccccc1	C5–H21	108.4	130.1	-6.578	88